Computed reaction enthalpies from bond strengths (gas phase, 298.15 K, bond dissociation enthalpies in kJ/mol, ±2 kJ/mol)

CN=C(CC(C)=O)c1ccco1 + hydrogen chloride, Cl → CC(=O)CCl + CN=Cc1ccco1: ΔH 43.4 kJ/mol
  broken: C-C in CN=C(CC(C)=O)c1ccco1 342.5, Cl-H in hydrogen chloride, Cl 431.1
  formed: C-Cl in CC(=O)CCl 318.9, C-H in CN=Cc1ccco1 411.3

O=CCOC(=O)CCl + hydrogen peroxide, OO → water, O + O=CC(O)OC(=O)CCl: ΔH -288.1 kJ/mol
  broken: H-C in O=CCOC(=O)CCl 373.8, O-O in hydrogen peroxide, OO 209.5
  formed: H-O in water, O 496.4, C-O in O=CC(O)OC(=O)CCl 375.0

c1nc2c(o1)CCCC2 + chlorine, ClCl → hydrogen chloride, Cl + ClC1CCCc2ocnc21: ΔH -126.2 kJ/mol
  broken: H-C in c1nc2c(o1)CCCC2 372.3, Cl-Cl in chlorine, ClCl 242.0
  formed: H-Cl in hydrogen chloride, Cl 431.1, C-Cl in ClC1CCCc2ocnc21 309.4